Reaction enthalpies from bond strengths (computed, isolated molecules, 298.15 K, bond dissociation enthalpies in kcal/mol, ±0.5 kcal/mol)

N#CCC#CCC1CC1 + Cl → N#CCC#CCC1(Cl)CC1 + [H][H]: ΔH 14.4 kcal/mol
  broken: C-H in N#CCC#CCC1CC1 107.2, Cl-H in Cl 103.0
  formed: C-Cl in N#CCC#CCC1(Cl)CC1 91.7, H-H in [H][H] 104.1

C=CCC(C)CSC + Br → C=CBr + CSCC(C)C: ΔH 6.4 kcal/mol
  broken: C-C in C=CCC(C)CSC 100.8, Br-H in Br 87.2
  formed: C-Br in C=CBr 79.8, C-H in CSCC(C)C 101.8